Tautomers, computed (isolated molecules, 298.15 K, ±2 kJ/mol):

{"tautomer_a": "C=C(O)N1CC(CC)C1", "tautomer_b": "CCC1CN(C(C)=O)C1", "delta_h_a_to_b_kj_per_mol": -96, "delta_g_a_to_b_kj_per_mol": -100, "b_at_equilibrium": ">99"}
{"tautomer_a": "COc1nc2cc(C(=O)O)ccc2[nH]1", "tautomer_b": "COc1nc2ccc(C(=O)O)cc2[nH]1", "delta_h_a_to_b_kj_per_mol": -1, "delta_g_a_to_b_kj_per_mol": -1, "b_at_equilibrium": 63}
{"tautomer_a": "COC1=Nc2cc(=C(O)O)ccc2=N1", "tautomer_b": "COc1nc2ccc(C(=O)O)cc2[nH]1", "delta_h_a_to_b_kj_per_mol": -165, "delta_g_a_to_b_kj_per_mol": -165, "b_at_equilibrium": ">99"}
{"tautomer_a": "COC1=NC2=CC(C(=O)O)C=CC2=N1", "tautomer_b": "COc1nc2ccc(C(=O)O)cc2[nH]1", "delta_h_a_to_b_kj_per_mol": -143, "delta_g_a_to_b_kj_per_mol": -142, "b_at_equilibrium": ">99"}
{"tautomer_a": "N=C(O)C1CCC(F)C1", "tautomer_b": "NC(=O)C1CCC(F)C1", "delta_h_a_to_b_kj_per_mol": -51, "delta_g_a_to_b_kj_per_mol": -53, "b_at_equilibrium": ">99"}
{"tautomer_a": "NC(O)=C1CCC(F)C1", "tautomer_b": "NC(=O)C1CCC(F)C1", "delta_h_a_to_b_kj_per_mol": -95, "delta_g_a_to_b_kj_per_mol": -96, "b_at_equilibrium": ">99"}